**Calculated enthalpies of isomers (isolated molecules, 298.15 K, ±0.4 kcal/mol)**

C8H8BrFO

isomer: ΔH relative to the lowest isomer listed (kcal/mol)
- O[C@H](CBr)c1ccc(F)cc1: 0.0
- OC[C@H](Br)c1ccc(F)cc1: 1.3
- FC[C@H](Br)Oc1ccccc1: 9.5
- F[C@H](Br)COc1ccccc1: 11.6

C14H20N4O2S

- N[C@H]1Cc2cncc(S(=O)(=O)[C@@]34CCNC[C@@H]3NCC4)c21: 0.0
- N[C@H]1Cc2cncc(S(=O)(=O)[C@]34CCNC[C@H]3NCC4)c21: 0.7
- N[C@H]1Cc2cncc(S(=O)(=O)[C@@]34CCNC[C@H]3NCC4)c21: 7.3
- N[C@H]1Cc2cncc(S(=O)(=O)[C@]34CCNC[C@@H]3NCC4)c21: 7.3